**Deprotonation enthalpies of CCCC(=O)NO (calculated, gas phase, 298.15 K, machine-learned potential, ±0.019 eV)**

ion formed: atom; deprotonation enthalpy (eV)
CCCC(=O)[N-]O: N; 14.877
CCCC(=O)N[O-]: O; 15.374
CC[CH-]C(=O)NO: C; 15.801